# Enthalpies of homolysis, calculated (isolated molecules, 298.15 K, some bonds left out, ±0.5 kcal/mol)

## N#CC1CCC(CN)CC1

bond	radicals formed	enthalpy of homolysis (kcal/mol)
C-C	[C]#N + NCC1CC[CH]CC1	120.9
C-H	N#CC1[CH]CC(CN)CC1 + hydrogen atom, [H]	100.2
C-H	N#CC1C[CH]C(CN)CC1 + hydrogen atom, [H]	99.4
N-H	N#CC1CCC(C[NH])CC1 + hydrogen atom, [H]	99.1
C-H	N#CC1CC[C](CN)CC1 + hydrogen atom, [H]	97.6
C-H	N#CC1CCC([CH]N)CC1 + hydrogen atom, [H]	92.2
C-H	N#C[C]1CCC(CN)CC1 + hydrogen atom, [H]	90.6
C-N	[CH2]C1CCC(C#N)CC1 + amino radical, [NH2]	85.8
C-C	N#CC1CC[CH]CC1 + [CH2]N	81.8

## OCCn1cnnc1O

bond	radicals formed	enthalpy of homolysis (kcal/mol)
C-O	OCCn1[c]nnc1 + hydroxyl radical, [OH]	120.6
C-H	OCCn1[c]nnc1O + hydrogen atom, [H]	118.6
O-H	[O]CCn1cnnc1O + hydrogen atom, [H]	106.7
C-H	OC[CH]n1cnnc1O + hydrogen atom, [H]	96.7
C-O	hydroxyl radical, [OH] + [CH2]Cn1cnnc1O	95.9
C-H	O[CH]Cn1cnnc1O + hydrogen atom, [H]	95.6
C-C	[CH2]O + [CH2]n1cnnc1O	83.2
O-H	[O]c1nncn1CCO + hydrogen atom, [H]	81.6
C-N	[CH2]CO + OC1=NN=C[N]1	80.9

## CCc1cccc(NC(=O)Cc2ccccc2)c1

bond	radicals formed	enthalpy of homolysis (kcal/mol)
C-H	CCc1cc[c]c(NC(=O)Cc2ccccc2)c1 + hydrogen atom, [H]	113.5
C-H	CCc1[c]c(NC(=O)Cc2ccccc2)ccc1 + hydrogen atom, [H]	113.3
C-H	CCc1[c]ccc(NC(=O)Cc2ccccc2)c1 + hydrogen atom, [H]	113.2
C-H	CCc1cccc(NC(=O)Cc2cc[c]cc2)c1 + hydrogen atom, [H]	113.0
C-H	CCc1cccc(NC(=O)Cc2[c]cccc2)c1 + hydrogen atom, [H]	112.9
C-H	CCc1cccc(NC(=O)Cc2c[c]ccc2)c1 + hydrogen atom, [H]	112.7
C-H	CCc1c[c]cc(NC(=O)Cc2ccccc2)c1 + hydrogen atom, [H]	112.6
C-N	CCc1c[c]ccc1 + [NH]C(=O)Cc1ccccc1	111.7
C-C	ethyl radical, [CH2]C + O=C(Cc1ccccc1)Nc1c[c]ccc1	102.3
C-H	[CH2]Cc1cccc(NC(=O)Cc2ccccc2)c1 + hydrogen atom, [H]	101.9
C-C	[CH2]C(=O)Nc1cccc(CC)c1 + phenyl radical, [c]1ccccc1	100.1
N-H	CCc1cccc([N]C(=O)Cc2ccccc2)c1 + hydrogen atom, [H]	95.4
C-H	CCc1cccc(NC(=O)[CH]c2ccccc2)c1 + hydrogen atom, [H]	89.8
C-N	CCc1cccc([NH])c1 + O=[C]Cc1ccccc1	85.4
C-C	methyl radical, [CH3] + [CH2]c1cccc(NC(=O)Cc2ccccc2)c1	77.8
C-C	CCc1cccc(N[C]=O)c1 + benzyl radical, [CH2]c1ccccc1	76.4

## CC(=O)c1cccnc1C

bond	radicals formed	enthalpy of homolysis (kcal/mol)
C-H	CC(=O)c1c[c]cnc1C + hydrogen atom, [H]	113.6
C-H	CC(=O)c1[c]ccnc1C + hydrogen atom, [H]	110.4
C-H	CC(=O)c1cc[c]nc1C + hydrogen atom, [H]	106.9
C-C	CC(=O)c1[c]nccc1 + methyl radical, [CH3]	96.3
C-H	[CH2]C(=O)c1cccnc1C + hydrogen atom, [H]	96.1
C-C	acetyl radical, C[C]=O + Cc1[c]cccn1	95.0
C-H	[CH2]c1ncccc1C(C)=O + hydrogen atom, [H]	91.0
C-C	methyl radical, [CH3] + Cc1ncccc1[C]=O	83.0

## C[Si](C)(C)c1c(Cl)cc(C(N)=NO)c(F)c1O

bond	radicals formed	enthalpy of homolysis (kcal/mol)
C-F	C[Si](C)(C)c1c(O)[c]c(C(N)=NO)cc1Cl + fluorine atom, [F]	124.0
C-C	C[Si](C)(C)c1c(Cl)c[c]c(F)c1O + N[C]=NO	116.6
C-H	C[Si](C)(C)c1c(Cl)[c]c(C(N)=NO)c(F)c1O + hydrogen atom, [H]	115.6
C-O	C[Si](C)(C)c1[c]c(F)c(C(N)=NO)cc1Cl + hydroxyl radical, [OH]	108.9
C-Si	C[Si](C)C + NC(=NO)c1cc(Cl)[c]c(O)c1F	107.5
C-N	C[Si](C)(C)c1c(Cl)cc([C]=NO)c(F)c1O + amino radical, [NH2]	101.8
C-H	[CH2][Si](C)(C)c1c(Cl)cc(C(N)=NO)c(F)c1O + hydrogen atom, [H]	101.0
N-H	C[Si](C)(C)c1c(Cl)cc(C([NH])=NO)c(F)c1O + hydrogen atom, [H]	94.8
C-Cl	C[Si](C)(C)c1[c]cc(C(N)=NO)c(F)c1O + chlorine atom, [Cl]	92.9
C-Si	methyl radical, [CH3] + C[Si](C)c1c(Cl)cc(C(N)=NO)c(F)c1O	90.8
O-H	C[Si](C)(C)c1c(Cl)cc(C(N)=NO)c(F)c1[O] + hydrogen atom, [H]	86.9
O-H	C[Si](C)(C)c1c(Cl)cc(C(N)=N[O])c(F)c1O + hydrogen atom, [H]	86.6
N-O	C[Si](C)(C)c1c(Cl)cc(C(=[N])N)c(F)c1O + hydroxyl radical, [OH]	67.8

## CS(=O)(=O)C1COC(Cc2ccccc2)C1

bond	radicals formed	enthalpy of homolysis (kcal/mol)
C-H	CS(=O)(=O)C1COC(Cc2cc[c]cc2)C1 + hydrogen atom, [H]	113.1
C-H	CS(=O)(=O)C1COC(Cc2c[c]ccc2)C1 + hydrogen atom, [H]	112.9
C-H	CS(=O)(=O)C1COC(Cc2[c]cccc2)C1 + hydrogen atom, [H]	112.4
C-C	[CH2]C1CC(S(C)(=O)=O)CO1 + phenyl radical, [c]1ccccc1	106.3
C-H	[CH2]S(=O)(=O)C1COC(Cc2ccccc2)C1 + hydrogen atom, [H]	104.7
C-H	CS(=O)(=O)[C]1COC(Cc2ccccc2)C1 + hydrogen atom, [H]	100.0
C-H	CS(=O)(=O)C1[CH]C(Cc2ccccc2)OC1 + hydrogen atom, [H]	98.0
C-H	CS(=O)(=O)C1[CH]OC(Cc2ccccc2)C1 + hydrogen atom, [H]	94.4
C-H	CS(=O)(=O)C1COC([CH]c2ccccc2)C1 + hydrogen atom, [H]	93.4
C-H	CS(=O)(=O)C1CO[C](Cc2ccccc2)C1 + hydrogen atom, [H]	93.4
C-C	CS(=O)(=O)C1C[CH]OC1 + benzyl radical, [CH2]c1ccccc1	77.0
C-S	C[S](=O)=O + [CH]1COC(Cc2ccccc2)C1	72.8
C-S	methyl radical, [CH3] + O=[S](=O)C1COC(Cc2ccccc2)C1	72.7

## O=S(=O)(CO)NCCl

bond	radicals formed	enthalpy of homolysis (kcal/mol)
O-H	[O]CS(=O)(=O)NCCl + hydrogen atom, [H]	111.0
N-H	O=S(=O)(CO)[N]CCl + hydrogen atom, [H]	106.6
C-H	O=S(=O)(CO)N[CH]Cl + hydrogen atom, [H]	96.8
C-O	[CH2]S(=O)(=O)NCCl + hydroxyl radical, [OH]	96.0
C-H	O=S(=O)([CH]O)NCCl + hydrogen atom, [H]	94.4
C-N	[NH]S(=O)(=O)CO + [CH2]Cl	89.9
C-Cl	[CH2]NS(=O)(=O)CO + chlorine atom, [Cl]	80.6
N-S	O=[S](=O)CO + [NH]CCl	74.7
C-S	O=[S](=O)NCCl + [CH2]O	72.1